Calculated isomers (gas phase, 298.15 K, from a machine-learned potential, ±1.6 kJ/mol)

**C7H14OS**

| isomer | enthalpy above the lowest of these (kJ/mol) |
| --- | --- |
| CC[C@@H]1CCC[C@@H](S)O1 | 0 |
| CCCSCCC(C)=O | 1 |
| CS[C@@H]1CCC[C@@H](C)O1 | 3 |
| CC(C)(C)CSCC=O | 13 |
| CC[C@@H]1CO[C@H](SC)C1 | 28 |
| C=C(C)CSCCCO | 64 |
| C=C(C)CSCCOC | 106 |
| C=CCCSCCOC | 129 |

**C5H7Cl2N**

| isomer | enthalpy above the lowest of these (kJ/mol) |
| --- | --- |
| N#CC[C@@H](Cl)CCCl | 0 |
| C=C[C@@H](Cl)N/C=C\Cl | 106 |